A distorted molecule, calculated forces (nN, ±0.014) and positions (pm). Atoms in the order of the SMILES, hydrogens last

**CS[C@H](O)[C@@H](O)CB(O)O**

Energy above the relaxed shape: 57 zJ

21
forces, positions
C 1.236 -4.330 -2.788 119.5 315.3 100.7
S 0.648 -0.674 0.099 -42.5 232.0 92.2
C 0.412 -0.553 2.509 16.2 57.5 65.7
O 1.261 0.033 -0.224 105.3 44.4 -38.6
C -1.977 0.475 1.120 -106.3 -30.8 46.8
O 0.180 0.291 0.127 -175.5 8.9 -73.4
C 3.424 1.615 -1.756 -76.2 -179.8 36.8
B -2.150 0.354 2.433 7.6 -217.8 -98.7
O -2.456 2.746 -1.415 -27.9 -174.3 -220.7
O 0.649 -0.494 1.366 105.2 -308.8 -87.6
H -0.284 2.814 0.304 99.8 416.7 111.6
H -1.184 0.875 2.286 174.9 292.3 3.1
H -0.180 0.323 0.004 177.6 274.3 183.3
H -1.067 0.922 -1.830 71.4 23.0 159.4
H -0.445 0.093 -0.395 59.2 56.6 -121.5
H 0.904 -0.137 -0.761 -176.1 -12.5 132.5
H 0.083 -0.498 -0.169 -197.2 102.9 -64.3
H -0.388 -0.093 0.034 -16.4 -210.1 123.1
H -1.754 -1.144 0.207 -168.0 -231.5 34.7
H 2.347 -2.166 0.211 -102.7 -106.6 -216.9
H 0.741 -0.448 -1.364 143.3 -327.4 -171.8

Bond to hydrogen, length, relaxed length, force on H away from its neighbour:
C1–H11 103.9 108.6 2.833
C1–H12 114.6 108.5 -2.696
C1–H13 109.0 108.8 -0.214
C3–H14 114.1 108.9 -2.298
O4–H15 95.6 96.4 0.569
C5–H16 112.0 109.3 -1.168
O6–H17 96.9 96.3 -0.518
C7–H18 109.3 109.0 -0.160
C7–H19 105.4 109.5 2.085
O9–H20 101.0 96.4 -3.183
O10–H21 94.3 96.0 1.606